**Bonds broken and formed, computed (gas phase, 298.15 K, bond dissociation enthalpies in kJ/mol, machine-learned potential, ±2 kJ/mol)**

OCCCc1cccc(Cl)c1 + OO -> O + OCC(O)Cc1cccc(Cl)c1: ΔH -278 kJ/mol
  broken: H-C in OCCCc1cccc(Cl)c1 420, O-O in OO 210
  formed: H-O in O 496, C-O in OCC(O)Cc1cccc(Cl)c1 412